Calculated geometry (isolated molecules, Å, at the energy minimum)

33
C10H18O3S2
H -1.355 -0.470 2.177
C 2.448 -1.807 0.339
H 0.747 -3.024 -0.388
H -3.464 0.211 1.057
H -1.244 0.189 -0.177
H -0.378 2.352 -0.850
H 1.895 -3.457 -3.680
H -1.053 1.190 2.685
S -0.017 3.470 1.162
H 0.671 -2.236 -3.259
O 2.129 -2.651 -1.843
H -1.016 3.623 2.042
O 0.647 -1.084 -0.985
H -2.423 3.677 -0.490
C 2.643 -0.335 -0.012
H 3.353 -2.403 0.267
H -3.496 0.681 2.755
H 3.300 -0.233 -0.874
C 1.266 -3.068 -2.885
C -0.890 2.274 0.112
S -3.355 2.580 1.376
C -2.352 2.655 -0.122
C -0.788 0.821 0.595
C -1.508 0.576 1.907
H 3.013 0.274 0.807
H -2.787 1.986 -0.868
H 1.172 0.869 -1.132
C -2.999 0.860 1.803
O 0.559 0.419 0.782
H 0.595 -3.858 -2.536
C 1.234 0.066 -0.395
H 2.020 -1.908 1.334
C 1.436 -2.237 -0.705

Structure: CO[C@H]1CC[C@H](O[C@H]2CCSC[C@H]2S)O1

33
C10H18O3S2
H -0.879 -1.523 -1.125
O 1.293 0.152 -0.862
C -1.236 -1.038 -0.213
H 0.625 2.564 -2.110
C -0.935 -1.043 2.303
H -4.406 -0.669 1.166
C -2.747 -1.189 -0.120
C -3.325 -0.545 1.131
C 2.151 1.151 -0.320
H -3.001 -2.249 -0.144
C 0.036 0.711 -1.211
H 2.621 0.719 0.568
H 0.804 2.265 0.922
H -3.184 -0.720 -1.005
H 0.574 -1.402 0.834
S -0.526 -3.457 0.966
H 4.764 0.842 -2.222
H -0.387 -1.487 3.131
H -0.746 0.031 2.289
S -2.689 -1.311 2.642
H -0.229 0.309 -2.191
C 1.269 2.355 -0.058
O -0.952 0.364 -0.280
H 4.476 0.049 -0.658
C -0.480 -1.643 0.977
O 3.133 1.515 -1.240
H 3.464 -0.361 -2.062
H -1.742 -3.563 1.519
C 0.224 2.214 -1.161
H -3.102 0.521 1.153
H -0.714 2.720 -0.952
C 4.002 0.443 -1.561
H 1.842 3.275 -0.106

Structure: CO[C@H]1CC[C@H](O[C@@H]2CCSC[C@H]2S)O1

33
C10H18O3S2
C -1.211 0.676 1.185
H -2.506 -1.709 0.519
H -1.931 -1.803 -1.146
O 0.116 -1.127 0.387
H 1.086 2.215 -1.168
C 2.606 0.136 -0.527
H 2.659 -2.748 -0.869
H -4.216 -0.808 -1.080
C -3.340 -0.220 -0.812
C 0.960 -1.469 -0.678
H 1.763 3.200 0.152
C -0.975 -0.293 0.029
C -2.291 1.689 0.816
C 2.153 -2.188 -0.085
C 1.960 2.384 -0.537
H 0.418 -2.014 -1.453
O 1.516 -0.334 -1.313
H -2.848 -0.287 2.584
H -0.269 1.206 1.342
C -2.199 -1.114 -0.341
H 2.745 -0.731 1.415
H 1.860 -2.866 0.711
H -2.453 2.390 1.633
H -3.041 0.353 -1.692
H 3.380 0.430 -1.242
H 2.810 2.648 -1.174
S -3.894 0.930 0.470
H 4.072 -1.213 0.349
S -1.530 -0.136 2.778
C 3.005 -1.012 0.398
H -0.683 0.319 -0.831
O 2.253 1.243 0.247
H -1.975 2.252 -0.066

Structure: CO[C@H]1CC[C@@H](O[C@H]2CCSC[C@H]2S)O1

25
C9H14N2
H -0.056 2.685 -3.782
N -1.456 -1.984 2.069
C 0.635 0.478 0.344
H -1.008 -1.652 0.071
H 0.457 -0.164 2.369
H 2.088 -0.260 1.719
H 1.194 -2.509 1.990
C 1.035 -0.420 1.482
C -0.995 1.897 -0.760
C -0.145 2.073 -1.852
H 2.453 0.189 -0.759
C 1.479 0.663 -0.752
H -1.196 -2.604 2.826
H -1.284 0.974 1.151
H -2.429 -2.168 1.869
C -0.631 -2.263 0.892
N -0.505 2.916 -2.911
H 1.413 -2.171 0.281
H -1.499 3.006 -3.037
C -0.607 1.109 0.317
H 1.780 1.584 -2.666
H -1.962 2.384 -0.753
C 1.102 1.447 -1.834
C 0.821 -1.902 1.159
H -0.683 -3.308 0.567

Structure: NCCCc1ccc(N)cc1

17
C5H9N3
C -0.782 -0.848 1.192
C -0.188 -0.191 0.094
H 0.536 1.474 2.677
H -1.975 -1.696 -1.273
C -0.930 -1.765 -1.571
H 1.231 2.896 0.579
N -0.534 -0.211 2.337
N -0.263 -0.511 -1.272
H -1.384 -1.740 1.200
H 2.288 1.691 -0.154
C 0.451 0.907 0.637
C 1.246 1.982 -0.013
H -0.486 -2.628 -1.061
H -0.897 -1.938 -2.644
N 0.218 0.835 1.973
H 0.824 2.207 -0.991
H 0.644 -0.465 -1.710

Structure: CNc1cn[nH]c1C

27
C9H16SSi
C 1.219 0.299 -1.404
C -1.743 -0.861 -0.036
H -1.538 -1.801 1.862
C -1.117 -0.951 1.321
C 3.137 0.206 0.957
S -1.564 -2.130 -1.187
C 0.647 1.977 1.085
H -0.386 2.115 0.760
H -2.613 -1.712 -3.349
H 1.228 2.819 0.706
H 1.802 1.111 -1.845
H 3.557 -0.742 0.616
H 0.786 -1.145 2.307
H -1.408 -0.055 1.873
H 0.698 -2.001 0.788
H 3.736 1.008 0.522
C -2.448 -1.274 -2.380
C -2.464 0.171 -0.571
Si 1.341 0.357 0.459
H -3.444 0.633 -2.506
H 0.666 2.024 2.175
H 0.188 0.398 -1.745
C -2.869 -0.063 -1.916
H -2.690 1.071 -0.018
H 3.255 0.252 2.040
H 1.610 -0.642 -1.795
C 0.415 -1.065 1.280

Structure: C[Si](C)(C)CCc1cccs1